**Enthalpies of homolysis of N#CC(N)COc1ccccc1 (calculated, isolated molecules, 298.15 K, machine-learned potential, ±0.5 kcal/mol)**

{"bond": "C-H", "radicals_formed": "N#CC(N)COc1cc[c]cc1 + hydrogen atom ([H])", "enthalpy_of_homolysis_kcal_per_mol": 113.8}
{"bond": "C-H", "radicals_formed": "N#CC(N)COc1c[c]ccc1 + hydrogen atom ([H])", "enthalpy_of_homolysis_kcal_per_mol": 112.6}
{"bond": "C-H", "radicals_formed": "N#CC(N)COc1[c]cccc1 + hydrogen atom ([H])", "enthalpy_of_homolysis_kcal_per_mol": 112.6}
{"bond": "C-C", "radicals_formed": "[C]#N + N[CH]COc1ccccc1", "enthalpy_of_homolysis_kcal_per_mol": 110.7}
{"bond": "N-H", "radicals_formed": "N#CC([NH])COc1ccccc1 + hydrogen atom ([H])", "enthalpy_of_homolysis_kcal_per_mol": 103.3}
{"bond": "C-O", "radicals_formed": "N#CC(N)C[O] + phenyl radical ([c]1ccccc1)", "enthalpy_of_homolysis_kcal_per_mol": 102.0}
{"bond": "C-H", "radicals_formed": "N#CC(N)[CH]Oc1ccccc1 + hydrogen atom ([H])", "enthalpy_of_homolysis_kcal_per_mol": 98.0}
{"bond": "C-H", "radicals_formed": "N#C[C](N)COc1ccccc1 + hydrogen atom ([H])", "enthalpy_of_homolysis_kcal_per_mol": 82.1}
{"bond": "C-N", "radicals_formed": "N#C[CH]COc1ccccc1 + amino radical ([NH2])", "enthalpy_of_homolysis_kcal_per_mol": 79.5}
{"bond": "C-C", "radicals_formed": "N#C[CH]N + [CH2]Oc1ccccc1", "enthalpy_of_homolysis_kcal_per_mol": 71.8}
{"bond": "C-O", "radicals_formed": "[CH2]C(N)C#N + phenoxy radical ([O]c1ccccc1)", "enthalpy_of_homolysis_kcal_per_mol": 67.9}